## Vibrations, computed (gas phase, harmonic)

### C[C@H]1C[C@H]2[C@@H](C#N)[C@H](Br)C[C@]2([N+](=O)[O-])C1, C10H13BrN2O2

Frequencies (harmonic, cm-1): 50, 57, 91, 120, 130, 152, 175, 201, 238, 256, 277, 335, 360, 390, 406, 427, 456, 484, 503, 534, 616, 656, 706, 748, 780, 810, 821, 866, 879, 924, 934, 937, 959, 1003, 1016, 1061, 1074, 1094, 1147, 1155, 1168, 1184, 1208, 1227, 1237, 1247, 1269, 1282, 1313, 1320, 1327, 1342, 1351, 1369, 1381, 1395, 1408, 1418, 1479, 1488, 1504, 1510, 1513, 1600, 2292, 3008, 3037, 3040, 3070, 3073, 3086, 3100, 3110, 3123, 3132, 3134, 3154, 3174
Zero-point energy: 592 kJ/mol
Entropy at 298.15 K (vibrations below 60 cm^-1 counted as 60): 493.9 J/(mol K)
Rotational constants (GHz): 0.810, 0.304, 0.278

### C[C@H]1C[C@H]2[C@H]1N([C@H](C)C(F)(F)F)[C@@H](C)O[C@@H]2C#N, C12H17F3N2O

Frequencies (harmonic, cm-1): 36, 52, 81, 88, 105, 138, 163, 179, 187, 206, 219, 238, 264, 274, 292, 320, 330, 349, 354, 402, 419, 444, 493, 502, 531, 553, 575, 599, 619, 654, 715, 735, 790, 820, 829, 840, 883, 910, 939, 964, 980, 1022, 1032, 1034, 1073, 1083, 1093, 1109, 1119, 1128, 1155, 1168, 1195, 1198, 1212, 1222, 1231, 1251, 1258, 1276, 1297, 1316, 1316, 1352, 1369, 1379, 1387, 1405, 1411, 1417, 1424, 1431, 1440, 1452, 1496, 1500, 1500, 1503, 1509, 1512, 1525, 2285, 2995, 3043, 3056, 3057, 3058, 3071, 3075, 3096, 3101, 3114, 3117, 3131, 3139, 3140, 3141, 3144, 3149
Zero-point energy: 752 kJ/mol
Entropy at 298.15 K (vibrations below 60 cm^-1 counted as 60): 548.1 J/(mol K)
Rotational constants (GHz): 0.711, 0.313, 0.255

### C[C@H]1C[C@H]2[C@@H]1N([C@@H](C)C(F)(F)F)[C@H](C)O[C@@H]2C#N, C12H17F3N2O

Frequencies (harmonic, cm-1): 33, 41, 71, 88, 115, 136, 147, 173, 182, 207, 224, 232, 262, 282, 298, 305, 314, 336, 346, 404, 416, 446, 488, 513, 521, 546, 576, 583, 641, 674, 699, 750, 777, 829, 853, 872, 892, 900, 940, 945, 977, 1008, 1026, 1038, 1078, 1090, 1105, 1115, 1125, 1140, 1151, 1167, 1181, 1184, 1217, 1224, 1241, 1247, 1255, 1267, 1282, 1304, 1313, 1352, 1370, 1382, 1399, 1402, 1407, 1414, 1418, 1424, 1441, 1454, 1496, 1497, 1502, 1504, 1508, 1514, 1519, 2298, 2989, 3016, 3031, 3057, 3058, 3062, 3065, 3098, 3107, 3114, 3118, 3120, 3125, 3140, 3143, 3146, 3149
Zero-point energy: 751 kJ/mol
Entropy at 298.15 K (vibrations below 60 cm^-1 counted as 60): 550.7 J/(mol K)
Rotational constants (GHz): 0.641, 0.309, 0.262

### C[C@H]1C[C@@H]2[C@H]1N([C@H](C)C(F)(F)F)[C@@H](C)O[C@H]2C#N, C12H17F3N2O

Frequencies (harmonic, cm-1): 29, 44, 52, 68, 103, 132, 160, 173, 178, 189, 213, 221, 227, 257, 286, 298, 328, 337, 358, 404, 427, 452, 485, 516, 524, 542, 573, 591, 646, 688, 707, 736, 760, 816, 827, 859, 902, 918, 925, 957, 978, 998, 1010, 1023, 1039, 1081, 1095, 1118, 1130, 1134, 1154, 1166, 1177, 1183, 1218, 1224, 1238, 1246, 1259, 1273, 1297, 1310, 1321, 1338, 1366, 1368, 1379, 1404, 1405, 1411, 1419, 1421, 1441, 1454, 1494, 1495, 1501, 1507, 1509, 1515, 1519, 2292, 3012, 3039, 3053, 3058, 3058, 3062, 3072, 3092, 3114, 3116, 3119, 3123, 3140, 3144, 3148, 3152, 3157
Zero-point energy: 751 kJ/mol
Entropy at 298.15 K (vibrations below 60 cm^-1 counted as 60): 557.3 J/(mol K)
Rotational constants (GHz): 0.577, 0.354, 0.299

### C[C@H]1C[C@H]2[C@H](C(=O)CCS(=O)(=O)c3cnco3)[C@@]2(Cl)N1, C12H15ClN2O4S

Frequencies (harmonic, cm-1): 18, 22, 31, 44, 68, 92, 103, 131, 152, 158, 176, 223, 233, 238, 261, 280, 322, 336, 349, 366, 377, 403, 431, 468, 490, 506, 559, 566, 623, 635, 650, 659, 694, 754, 799, 839, 859, 873, 876, 893, 912, 924, 932, 952, 955, 960, 970, 1008, 1028, 1044, 1061, 1102, 1113, 1117, 1146, 1153, 1168, 1178, 1188, 1190, 1206, 1228, 1233, 1252, 1256, 1306, 1314, 1326, 1342, 1353, 1382, 1384, 1402, 1416, 1431, 1441, 1455, 1465, 1498, 1500, 1508, 1516, 1585, 1755, 3030, 3035, 3042, 3044, 3071, 3105, 3108, 3114, 3128, 3137, 3150, 3206, 3282, 3290, 3545
Zero-point energy: 709 kJ/mol
Entropy at 298.15 K (vibrations below 60 cm^-1 counted as 60): 593.3 J/(mol K)
Rotational constants (GHz): 0.522, 0.182, 0.169